# Isomers, calculated (gas phase, 298.15 K, ±0.2 kcal/mol)

## C10H19N3O2

isomer: enthalpy above the lowest of these (kcal/mol)
C=CN1CN[C@H](CCO)[C@H](NC(C)=O)C1: 0.0
C=CN1CN[C@H](CCO)[C@@H](NC(C)=O)C1: 3.6

## C9H8FNO3

O=[N+]([O-])CO/C=C\c1ccc(F)cc1: 0.0
O=[N+]([O-])CO/C=C/c1ccc(F)cc1: 0.1